Computed bond lengths and angles of OB(O)[C@@H]1CC[C@@H](O)C1 (gas phase, atoms numbered as in the SMILES, hydrogens last)

bond: length (Å)
O1-B2: 1.370
B2-O3: 1.363
B2-C4: 1.572
C4-C5: 1.540
C5-C6: 1.547
C6-C7: 1.535
C7-O8: 1.428
C7-C9: 1.519
C9-C4: 1.541

angle: value (degrees)
O1-B2-O3: 117.2
O1-B2-C4: 123.6
O3-B2-C4: 119.2
B2-C4-C5: 115.6
B2-C4-C9: 112.3
C5-C4-C9: 101.9
C4-C5-C6: 105.8
C5-C6-C7: 106.1
C6-C7-O8: 111.8
C6-C7-C9: 104.2
O8-C7-C9: 106.3
C7-C9-C4: 103.2